# Computed geometry of NC(=O)[C@H]1C[C@@H]2CCC[C@H]2[C@@H](CN[C@@H]2NC[C@H]3NCC[C@H]3O2)C1, C17H30N4O2 (gas phase, Å, at the energy minimum)

53
C17H30N4O2
N 0.992 3.301 -2.719
C -0.178 3.139 -2.038
O -1.126 2.563 -2.537
C -0.228 3.797 -0.661
C -1.605 3.617 -0.019
C -1.781 2.207 0.513
C -3.036 1.951 1.345
C -2.685 0.730 2.232
C -1.169 0.496 2.051
C -0.662 1.818 1.477
C 0.728 1.912 0.845
C 1.047 0.873 -0.229
N 1.273 -0.446 0.349
C 1.875 -1.388 -0.566
N 1.029 -1.543 -1.714
C -0.247 -2.155 -1.359
C -0.048 -3.446 -0.580
N 0.549 -4.495 -1.422
C 1.503 -5.279 -0.611
C 1.384 -4.722 0.810
C 0.959 -3.288 0.559
O 2.133 -2.592 0.140
C 0.888 3.342 0.300
H 1.096 2.792 -3.578
H 1.817 3.633 -2.259
H -0.067 4.863 -0.854
H -1.690 4.321 0.815
H -2.382 3.860 -0.743
H -1.769 1.512 -0.331
H -3.236 2.827 1.968
H -3.918 1.785 0.729
H -2.928 0.932 3.275
H -3.254 -0.151 1.940
H -0.983 -0.303 1.335
H -0.671 0.217 2.980
H -0.680 2.559 2.290
H 1.481 1.792 1.635
H 0.240 0.791 -0.957
H 1.931 1.214 -0.790
H 1.879 -0.374 1.157
H 2.864 -1.074 -0.922
H 1.504 -2.152 -2.369
H -0.803 -2.349 -2.276
H -0.823 -1.447 -0.762
H -1.002 -3.759 -0.138
H -0.167 -5.086 -1.815
H 2.513 -5.125 -0.989
H 1.282 -6.345 -0.659
H 2.312 -4.780 1.375
H 0.597 -5.234 1.365
H 0.516 -2.794 1.425
H 0.874 4.030 1.149
H 1.872 3.451 -0.162

Rotational constants (GHz): 0.451, 0.155, 0.137